**Bond lengths and angles of OB(OCc1ccc2ccccc2c1)c1ccccc1Cl, calculated (gas phase, atoms numbered as in the SMILES, hydrogens last)**

bond,length (Å)
O1-B2,1.359
B2-O3,1.360
O3-C4,1.431
C4-C5,1.500
C5:C6,1.418
C6:C7,1.368
C7:C8,1.418
C8:C9,1.416
C9:C10,1.371
C10:C11,1.412
C11:C12,1.371
C12:C13,1.416
C13:C14,1.418
B2-C15,1.579
C15:C16,1.405
C16:C17,1.387
C17:C18,1.390
C18:C19,1.388
C19:C20,1.389
C20-Cl21,1.751
C14:C5,1.371
C20:C15,1.397
C13:C8,1.418

angle,value (degrees)
O1-B2-O3,118.9
O1-B2-C15,125.6
O3-B2-C15,115.5
B2-O3-C4,119.7
O3-C4-C5,110.7
C4-C5-C6,119.4
C4-C5-C14,121.1
C6-C5-C14,119.5
C5-C6-C7,120.7
C6-C7-C8,120.7
C7-C8-C9,122.0
C7-C8-C13,118.9
C9-C8-C13,119.1
C8-C9-C10,120.7